Relaxed molecules: calculated positions (Å); atoms in the order of the SMILES, hydrogens last

**COC(=O)[C@H]1C(=O)N[C@H]1c1ccc(N)cc1**

Positions:
C1 -1.16 -2.69 -0.67
O2 -1.01 -1.49 -1.42
C3 0.24 -1.22 -1.81
O4 1.18 -1.95 -1.61
C5 0.34 0.12 -2.47
C6 -0.94 0.79 -2.99
O7 -1.72 0.57 -3.88
N8 -0.84 1.78 -2.06
C9 0.42 1.34 -1.47
C10 0.41 1.05 0.00
C11 1.62 1.01 0.69
C12 1.66 0.69 2.04
C13 0.48 0.42 2.74
N14 0.51 0.17 4.11
C15 -0.73 0.47 2.05
C16 -0.76 0.78 0.70
H17 -0.57 -2.63 0.25
H18 -2.22 -2.77 -0.44
H19 -0.83 -3.55 -1.25
H20 1.16 0.10 -3.20
H21 -1.36 2.64 -1.96
H22 1.26 1.99 -1.72
H23 2.54 1.21 0.17
H24 2.61 0.66 2.56
H25 -0.28 -0.36 4.45
H26 1.38 -0.21 4.45
H27 -1.66 0.27 2.58
H28 -1.71 0.81 0.17

Double bonds: C3=O4, C6=O7
Aromatic bonds: C10:C11, C10:C16, C11:C12, C12:C13, C13:C15, C15:C16

Angles: C1–O2–C3 115°, O2–C3–O4 124°, O2–C3–C5 112°, O4–C3–C5 124°, C3–C5–C6 119°, C3–C5–C9 115°, C6–C5–C9 85°, C5–C6–O7 135°, C5–C6–N8 91°, O7–C6–N8 133°, C6–N8–C9 97°, C5–C9–N8 86°, C5–C9–C10 118°, N8–C9–C10 117°, C9–C10–C11 119°, C9–C10–C16 123°, C11–C10–C16 118°, C10–C11–C12 121°, C11–C12–C13 120°, C12–C13–N14 121°, C12–C13–C15 119°, N14–C13–C15 121°, C13–C15–C16 121°, C10–C16–C15 121°

**NCCNC(=O)Cc1ccccc1**

Positions:
N1 0.09 0.84 2.73
C2 -0.79 -0.30 3.00
C3 -1.84 -0.39 1.91
N4 -1.20 -0.47 0.62
C5 -1.75 -1.14 -0.41
O6 -2.81 -1.73 -0.34
C7 -0.95 -1.14 -1.72
C8 0.29 -0.30 -1.75
C9 1.53 -0.84 -1.41
C10 2.67 -0.05 -1.40
C11 2.59 1.30 -1.72
C12 1.36 1.86 -2.06
C13 0.22 1.06 -2.07
H14 -0.40 1.71 2.92
H15 0.89 0.83 3.34
H16 -0.18 -1.20 2.98
H17 -1.29 -0.26 3.97
H18 -2.50 0.48 1.96
H19 -2.47 -1.27 2.04
H20 -0.34 0.05 0.50
H21 -0.72 -2.18 -1.92
H22 -1.65 -0.82 -2.49
H23 1.60 -1.89 -1.16
H24 3.63 -0.48 -1.14
H25 3.48 1.92 -1.71
H26 1.29 2.90 -2.32
H27 -0.74 1.49 -2.34

Double bond: C5=O6
Aromatic bonds: C8:C9, C8:C13, C9:C10, C10:C11, C11:C12, C12:C13

Angles: N1–C2–C3 109°, C2–C3–N4 110°, C3–N4–C5 122°, N4–C5–O6 124°, N4–C5–C7 116°, O6–C5–C7 120°, C5–C7–C8 117°, C7–C8–C9 121°, C7–C8–C13 121°, C9–C8–C13 118°, C8–C9–C10 121°, C9–C10–C11 120°, C10–C11–C12 120°, C11–C12–C13 120°, C8–C13–C12 121°